Conformers (computed, isolated molecules, atoms numbered as in the SMILES, hydrogens last, ±0.1 kcal/mol)

**OCCc1ccnc2c1[C@H](NC[C@@H]1O[C@H](S)CC[C@@H]1NO)CC2**

conformer	shape	relative energy (kcal/mol)
1	H24-O1-C2-C3 -64°; O1-C2-C3-C4 160°; C2-C3-C4-C5 118°; C9-C10-N11-C12 170°; C10-N11-C12-C13 -174°; C12 on C13 equatorial; S16 on C15 equatorial; N20 on C19 axial; hydrogen bond O1-H···O14 2.08 Å	0.00
2	H24-O1-C2-C3 61°; O1-C2-C3-C4 67°; C2-C3-C4-C5 -8°; C9-C10-N11-C12 158°; C10-N11-C12-C13 -159°; C12 on C13 equatorial; S16 on C15 equatorial; N20 on C19 axial; hydrogen bond N11-H···O14 2.20 Å; hydrogen bond N20-H···N11 2.14 Å	2.64
3	H24-O1-C2-C3 -71°; O1-C2-C3-C4 -54°; C2-C3-C4-C5 -40°; C9-C10-N11-C12 169°; C10-N11-C12-C13 -156°; hydrogen bond O21-H···N11 1.82 Å	4.19
4	H24-O1-C2-C3 69°; O1-C2-C3-C4 65°; C2-C3-C4-C5 -86°; C9-C10-N11-C12 175°; C10-N11-C12-C13 175°; C12 on C13 equatorial; S16 on C15 equatorial; N20 on C19 axial	4.42
5	H24-O1-C2-C3 -35°; O1-C2-C3-C4 -179°; C2-C3-C4-C5 17°; C9-C10-N11-C12 -164°; C10-N11-C12-C13 -75°; C12 on C13 equatorial; S16 on C15 equatorial; N20 on C19 axial; hydrogen bond O21-H···N11 1.83 Å	4.57

**CO[C@H]1O[C@H]1C1CCC1**

conformer	shape	relative energy (kcal/mol)
1	C1-O2-C3-O4 77°; O4-C5-C6-C7 173°	0.00
2	C1-O2-C3-O4 78°; O4-C5-C6-C7 -75°	0.11
3	C1-O2-C3-O4 78°; O4-C5-C6-C7 179°	0.76
4	C1-O2-C3-O4 78°; O4-C5-C6-C7 -84°	1.50
5	C1-O2-C3-O4 77°; O4-C5-C6-C7 132°	1.84